Calculated bond dissociation enthalpy by substituent (isolated molecules, 298.15 K, ±0.5 kcal/mol):

substituent: molecule, product, bond dissociation enthalpy (kcal/mol)
mercapto: SN1CCNCC1, SN1C[CH]NCC1 + [H], 90.6
fluoro: FN1CCNCC1, FN1C[CH]NCC1 + [H], 91.8
bromo: BrN1CCNCC1, BrN1C[CH]NCC1 + [H], 92.0
acetyl: CC(=O)N1CCNCC1, CC(=O)N1C[CH]NCC1 + [H], 92.6
H: C1CNCCN1, [CH]1CNCCN1 + [H], 92.6
ethynyl: C#CN1CCNCC1, C#CN1C[CH]NCC1 + [H], 92.6
acetoxy: CC(=O)ON1CCNCC1, CC(=O)ON1C[CH]NCC1 + [H], 92.6
hydroxy: ON1CCNCC1, ON1C[CH]NCC1 + [H], 92.7
amino: NN1CCNCC1, NN1C[CH]NCC1 + [H], 92.7
carbamoyl: NC(=O)N1CCNCC1, NC(=O)N1C[CH]NCC1 + [H], 92.7
benzyl: c1ccc(CN2CCNCC2)cc1, [CH]1CN(Cc2ccccc2)CCN1 + [H], 92.8
methoxy: CON1CCNCC1, CON1C[CH]NCC1 + [H], 92.9
hydroxymethyl: OCN1CCNCC1, OCN1C[CH]NCC1 + [H], 92.9
vinyl: C=CN1CCNCC1, C=CN1C[CH]NCC1 + [H], 93.0
cyclopropyl: C1CN(C2CC2)CCN1, [CH]1CN(C2CC2)CCN1 + [H], 93.0
ethyl: CCN1CCNCC1, CCN1C[CH]NCC1 + [H], 93.0
cyano: N#CN1CCNCC1, N#CN1C[CH]NCC1 + [H], 93.0
tert-butyl: CC(C)(C)N1CCNCC1, CC(C)(C)N1C[CH]NCC1 + [H], 93.0
methyl: CN1CCNCC1, CN1C[CH]NCC1 + [H], 93.0
phenyl: c1ccc(N2CCNCC2)cc1, [CH]1CN(c2ccccc2)CCN1 + [H], 93.0
aminomethyl: NCN1CCNCC1, NCN1C[CH]NCC1 + [H], 93.0
methoxycarbonyl: COC(=O)N1CCNCC1, COC(=O)N1C[CH]NCC1 + [H], 93.1
isopropyl: CC(C)N1CCNCC1, CC(C)N1C[CH]NCC1 + [H], 93.1
carboxy: O=C(O)N1CCNCC1, O=C(O)N1C[CH]NCC1 + [H], 93.1
nitro: O=[N+]([O-])N1CCNCC1, O=[N+]([O-])N1C[CH]NCC1 + [H], 93.1
acetamido: CC(=O)NN1CCNCC1, CC(=O)NN1C[CH]NCC1 + [H], 93.2
dimethylamino: CN(C)N1CCNCC1, CN(C)N1C[CH]NCC1 + [H], 93.3
trifluoromethyl: FC(F)(F)N1CCNCC1, FC(F)(F)N1C[CH]NCC1 + [H], 93.3
methylthio: CSN1CCNCC1, CSN1C[CH]NCC1 + [H], 93.3
formyl: O=CN1CCNCC1, O=CN1C[CH]NCC1 + [H], 93.5
methylsulfonyl: CS(=O)(=O)N1CCNCC1, CS(=O)(=O)N1C[CH]NCC1 + [H], 93.6
chloro: ClN1CCNCC1, ClN1C[CH]NCC1 + [H], 93.6